Geometry and vibrations, computed (isolated molecules, Å, at the energy minimum)

CC(C)C[C@@H](N)CCN, C7H18N2

Frequencies (harmonic, cm-1): 48, 61, 117, 148, 175, 235, 238, 251, 267, 303, 343, 379, 401, 426, 442, 481, 543, 792, 835, 863, 885, 910, 928, 934, 969, 979, 986, 1035, 1076, 1106, 1116, 1141, 1178, 1187, 1205, 1220, 1257, 1308, 1326, 1356, 1360, 1372, 1378, 1406, 1407, 1422, 1434, 1440, 1476, 1480, 1495, 1501, 1512, 1516, 1518, 1648, 1655, 2959, 2992, 3019, 3024, 3025, 3028, 3032, 3049, 3064, 3083, 3096, 3102, 3109, 3111, 3474, 3494, 3562, 3586
Zero-point energy: 665.6 kJ/mol
Entropy at 298.15 K (vibrations below 60 cm^-1 counted as 60): 435.9 J/(mol K)
Rotational constants (GHz): 3.094, 0.728, 0.668

27
C7H18N2
C -2.9616 1.4012 -0.0101
C -1.8416 0.3673 -0.0284
C -2.1051 -0.6777 -1.1063
C -0.4963 1.0671 -0.2245
C 0.7438 0.1748 -0.3204
N 1.9594 0.9487 -0.6059
C 0.9463 -0.6611 0.9379
C 2.0800 -1.6745 0.8581
N 3.3875 -1.0404 1.0081
H -2.7940 2.1527 0.7617
H -3.0210 1.9151 -0.9715
H -3.9267 0.9305 0.1777
H -1.8356 -0.1340 0.9431
H -1.3859 -1.4955 -1.0708
H -3.1008 -1.1065 -0.9922
H -2.0490 -0.2243 -2.0985
H -0.3413 1.7781 0.5946
H -0.5533 1.6630 -1.1432
H 0.6193 -0.5111 -1.1629
H 2.1258 1.6016 0.1526
H 1.8182 1.5093 -1.4375
H 1.1224 0.0026 1.7905
H 0.0199 -1.2019 1.1390
H 1.9641 -2.3895 1.6736
H 1.9732 -2.2391 -0.0786
H 3.5353 -0.4159 0.2251
H 4.1169 -1.7404 0.9888

CC(C)C[C@@H](N)CF, C6H14FN

Frequencies (harmonic, cm-1): 63, 86, 138, 154, 231, 250, 273, 294, 312, 356, 415, 435, 476, 568, 829, 848, 888, 917, 934, 966, 976, 1024, 1047, 1067, 1133, 1171, 1199, 1205, 1240, 1287, 1293, 1303, 1364, 1375, 1404, 1405, 1413, 1425, 1452, 1477, 1495, 1501, 1506, 1512, 1517, 1660, 2983, 3010, 3025, 3026, 3030, 3060, 3064, 3098, 3103, 3110, 3112, 3123, 3507, 3589
Zero-point energy: 524.7 kJ/mol
Entropy at 298.15 K (vibrations below 60 cm^-1 counted as 60): 404.3 J/(mol K)
Rotational constants (GHz): 4.152, 0.905, 0.867

22
C6H14FN
C 0.5904 1.8536 -1.6710
C 0.0730 0.5272 -1.1281
C -1.4137 0.3757 -1.4275
C 0.3712 0.4357 0.3676
C -0.0535 -0.8650 1.0353
N 0.6200 -2.0015 0.4149
C 0.3454 -0.8246 2.4886
F -0.0881 -1.9842 3.1270
H 0.4276 1.9304 -2.7458
H 1.6573 1.9679 -1.4800
H 0.0723 2.6877 -1.1935
H 0.6175 -0.2744 -1.6353
H -1.9879 1.1362 -0.8940
H -1.6057 0.5007 -2.4930
H -1.7989 -0.6001 -1.1325
H 1.4469 0.5608 0.5188
H -0.1299 1.2695 0.8708
H -1.1472 -0.9505 1.0033
H 0.2935 -2.1355 -0.5326
H 0.3910 -2.8460 0.9238
H 1.4302 -0.7860 2.5840
H -0.1113 0.0223 2.9992

CC(C)C[C@@H](N)CN(C)C, C8H20N2

Frequencies (harmonic, cm-1): 45, 65, 82, 106, 146, 217, 236, 248, 258, 264, 276, 318, 357, 376, 402, 411, 426, 469, 500, 585, 821, 845, 879, 891, 917, 934, 974, 977, 1022, 1040, 1066, 1076, 1122, 1130, 1142, 1178, 1191, 1204, 1222, 1266, 1283, 1305, 1313, 1324, 1364, 1376, 1395, 1402, 1410, 1422, 1438, 1447, 1467, 1474, 1490, 1494, 1495, 1501, 1505, 1509, 1511, 1516, 1518, 1642, 2930, 2937, 2942, 2973, 3004, 3023, 3024, 3030, 3059, 3072, 3076, 3083, 3094, 3101, 3105, 3110, 3124, 3130, 3493, 3585
Zero-point energy: 736.8 kJ/mol
Entropy at 298.15 K (vibrations below 60 cm^-1 counted as 60): 462.7 J/(mol K)
Rotational constants (GHz): 2.872, 0.539, 0.519

30
C8H20N2
C -0.7211 -2.9030 0.3351
C -1.4502 -1.7528 1.0200
C -1.8860 -2.1637 2.4212
C -0.5968 -0.4883 1.0936
C -0.1281 0.0558 -0.2487
N -1.2707 0.3327 -1.1144
C 0.6130 1.3667 -0.0397
N 1.0959 1.9480 -1.2858
C 2.2697 1.2490 -1.7780
C 1.4074 3.3539 -1.0991
H -0.4788 -2.6783 -0.7037
H 0.2140 -3.1257 0.8540
H -1.3310 -3.8066 0.3452
H -2.3508 -1.5174 0.4458
H -1.0177 -2.4297 3.0274
H -2.5501 -3.0274 2.3906
H -2.4091 -1.3499 2.9238
H 0.2815 -0.6939 1.7159
H -1.1745 0.2946 1.5930
H 0.5651 -0.6711 -0.6920
H -0.9427 0.8642 -1.9125
H -1.6808 -0.5233 -1.4620
H -0.0933 2.0712 0.4038
H 1.4378 1.2191 0.6773
H 2.5812 1.6855 -2.7255
H 2.0450 0.1983 -1.9473
H 3.1126 1.3131 -1.0719
H 2.1995 3.5090 -0.3496
H 1.7428 3.7831 -2.0423
H 0.5158 3.8868 -0.7743

CC[C@@H](N)CBr, C4H10BrN

Frequencies (harmonic, cm-1): 85, 123, 154, 239, 253, 310, 335, 464, 478, 673, 780, 838, 871, 931, 986, 1034, 1077, 1094, 1180, 1196, 1247, 1274, 1308, 1345, 1402, 1413, 1424, 1470, 1487, 1507, 1519, 1661, 2967, 3034, 3037, 3078, 3099, 3113, 3120, 3173, 3502, 3587
Zero-point energy: 370.1 kJ/mol
Entropy at 298.15 K (vibrations below 60 cm^-1 counted as 60): 369.0 J/(mol K)
Rotational constants (GHz): 7.180, 0.864, 0.810

16
C4H10BrN
C 1.4679 1.4146 -0.1910
C 0.1762 0.9080 0.4360
C -0.3671 -0.3420 -0.2498
N 0.5874 -1.4361 -0.1187
C -1.6639 -0.7370 0.4198
Br -2.5303 -2.2221 -0.5028
H 1.7834 2.3479 0.2718
H 2.2796 0.6998 -0.0629
H 1.3378 1.5983 -1.2584
H -0.5845 1.6898 0.3811
H 0.3400 0.6804 1.4913
H -0.5884 -0.0918 -1.2966
H 1.4362 -1.2254 -0.6254
H 0.2026 -2.2761 -0.5338
H -1.4903 -1.0806 1.4352
H -2.3866 0.0722 0.4043

CC[C@@H](N)CC(C)C, C7H17N

Frequencies (harmonic, cm-1): 42, 81, 123, 141, 225, 230, 242, 264, 282, 311, 358, 413, 436, 465, 535, 778, 822, 842, 876, 916, 931, 962, 976, 991, 1032, 1074, 1084, 1106, 1166, 1194, 1206, 1230, 1276, 1298, 1336, 1341, 1378, 1386, 1400, 1407, 1413, 1420, 1427, 1477, 1489, 1495, 1501, 1507, 1510, 1516, 1519, 1655, 2995, 3013, 3021, 3023, 3028, 3034, 3040, 3057, 3063, 3092, 3099, 3105, 3106, 3115, 3117, 3483, 3578
Zero-point energy: 616.4 kJ/mol
Entropy at 298.15 K (vibrations below 60 cm^-1 counted as 60): 417.2 J/(mol K)
Rotational constants (GHz): 3.953, 0.919, 0.890

25
C7H17N
C -0.7916 -1.2676 -3.0035
C 0.2367 -0.9495 -1.9282
C -0.3717 -0.3814 -0.6446
N -1.3132 -1.2763 0.0291
C 0.7303 0.0090 0.3329
C 0.2662 0.6581 1.6346
C -0.5115 1.9426 1.3784
C 1.4698 0.9334 2.5279
H -1.4852 -2.0432 -2.6786
H -1.3746 -0.3808 -3.2560
H -0.3124 -1.6220 -3.9146
H 0.9565 -0.2256 -2.3188
H 0.8054 -1.8498 -1.6752
H -0.9375 0.5150 -0.9152
H -0.8465 -2.1441 0.2692
H -2.0761 -1.5203 -0.5881
H 1.4197 0.6914 -0.1751
H 1.3099 -0.8910 0.5709
H -0.3967 -0.0444 2.1430
H -1.4380 1.7513 0.8394
H 0.0883 2.6433 0.7924
H -0.7693 2.4305 2.3186
H 2.0264 0.0187 2.7346
H 2.1520 1.6375 2.0463
H 1.1631 1.3653 3.4805

CC[C@@H](N)CC(N)=O, C5H12N2O

Frequencies (harmonic, cm-1): 61, 84, 149, 220, 249, 271, 288, 358, 408, 454, 491, 527, 553, 674, 739, 802, 819, 877, 917, 946, 994, 1062, 1074, 1092, 1126, 1161, 1223, 1261, 1301, 1329, 1354, 1374, 1409, 1422, 1439, 1477, 1501, 1511, 1522, 1626, 1653, 1758, 2980, 3025, 3038, 3047, 3073, 3113, 3126, 3134, 3492, 3506, 3578, 3688
Zero-point energy: 468.7 kJ/mol
Entropy at 298.15 K (vibrations below 60 cm^-1 counted as 60): 389.7 J/(mol K)
Rotational constants (GHz): 2.418, 1.729, 1.244

20
C5H12N2O
C 0.6468 1.2927 -1.7072
C 0.1384 1.2800 -0.2723
C 0.7389 0.1597 0.5673
N 0.1938 0.2406 1.9308
C 0.4641 -1.2323 -0.0098
C -0.9850 -1.5012 -0.3782
N -1.8798 -1.3056 0.6244
O -1.3038 -1.8929 -1.4871
H 1.7366 1.3262 -1.7351
H 0.3180 0.4085 -2.2509
H 0.2735 2.1662 -2.2382
H -0.9497 1.1891 -0.2599
H 0.3790 2.2311 0.2108
H 1.8279 0.2915 0.5646
H 0.2798 1.1870 2.2791
H 0.7285 -0.3490 2.5568
H 1.0456 -1.3843 -0.9151
H 0.7826 -1.9844 0.7163
H -2.8527 -1.3603 0.3812
H -1.5826 -0.7626 1.4227